Electron affinities of radicals, calculated (isolated molecules, 298.15 K, machine-learned potential, ±2 kJ/mol)

| radical | anion | electron affinity (kJ/mol) |
| --- | --- | --- |
| [CH2]C(=O)c1ccc(CO)cn1 | [CH2-]C(=O)c1ccc(CO)cn1 | 205 |
| [CH2]C(=O)c1ccc(Cc2ccccc2)nc1 | [CH2-]C(=O)c1ccc(Cc2ccccc2)nc1 | 220 |
| [CH2]C(=O)c1ccc(CO)nc1 | [CH2-]C(=O)c1ccc(CO)nc1 | 233 |
| CC(=O)c1ccc(C[O])nc1 | CC(=O)c1ccc(C[O-])nc1 | 235 |
| CC(=O)c1ccc(C[O])cn1 | CC(=O)c1ccc(C[O-])cn1 | 252 |